## Electron affinities of radicals, calculated (isolated molecules, 298.15 K, ±2 kJ/mol)

| radical | anion | electron affinity (kJ/mol) |
| --- | --- | --- |
| COc1ccc([C]2C=CC=CC2=O)cc1 | COc1ccc(-[c-]2ccccc2=O)cc1 | 231.9 |
| CS(=O)[C]1C=CC=CC1=O | CS(=O)[c-]1ccccc1=O | 279.7 |
| C[Si](C)(C)[C]1C=CC=CC1=O | C[Si](C)(C)[c-]1ccccc1=O | 240.3 |
| N#C[C]1C=CC=CC1=O | N#C[c-]1ccccc1=O | 294.6 |
| N#CC[C]1C=CC=CC1=O | N#CC[c-]1ccccc1=O | 264.3 |
| [NH]C(=O)C1C=CC=CC1=O | [NH-]C(=O)C1C=CC=CC1=O | 311.4 |
| NC(=O)[C]1C=CC=CC1=O | NC(=O)[c-]1ccccc1=O | 286.7 |
| [NH]C1C=CC=CC1=O | [NH-]C1C=CC=CC1=O | 138.9 |
| N[C]1C=CC=CC1=O | N[c-]1ccccc1=O | 187.9 |
| [O]C(=O)C1C=CC=CC1=O | O=C([O-])C1C=CC=CC1=O | 385.7 |
| O=C(O)[C]1C=CC=CC1=O | O=C(O)[c-]1ccccc1=O | 330.1 |